Electron affinities of radicals, calculated (isolated molecules, 298.15 K, ±2 kJ/mol)

radical: anion | electron affinity (kJ/mol)
Nc1scc(SC23CCCC(O)C2CCNC3)c1[N]O: Nc1scc(SC23CCCC(O)C2CCNC3)c1[N-]O | 119.4
C#CC1CCCC(C(C)C)[N]1: C#CC1CCCC(C(C)C)[N-]1 | 120.2
Nc1scc(SC23CCCC(O)C2CCNC3)c1N[O]: Nc1scc(SC23CCCC(O)C2CCNC3)c1N[O-] | 127.8
CC(=O)C([NH])C(=O)OCCO: CC(=O)C([NH-])C(=O)OCCO | 172.6
COC(=O)C1[CH]C(=O)N(Cc2ccccc2)CC1: COC(=O)C1[CH-]C(=O)N(Cc2ccccc2)CC1 | 178.6
COC(=O)[C]1CCN(Cc2ccccc2)C(=O)C1: COC(=O)[C-]1CCN(Cc2ccccc2)C(=O)C1 | 179.6
CC(=O)OC(CN(C)C)c1ccc([NH])cc1: CC(=O)OC(CN(C)C)c1ccc([NH-])cc1 | 182.0
[CH2]C(=O)OC(CN(C)C)c1ccc(N)cc1: [CH2-]C(=O)OC(CN(C)C)c1ccc(N)cc1 | 184.7
[NH]c1scc(SC23CCCC(O)C2CCNC3)c1NO: [NH-]c1scc(SC23CCCC(O)C2CCNC3)c1NO | 196.3
CC(=O)[C](N)C(=O)OCCO: CC(=O)[C-](N)C(=O)OCCO | 206.7
Nc1scc(SC23CCCC([O])C2CCNC3)c1NO: Nc1scc(SC23CCCC([O-])C2CCNC3)c1NO | 229.9
NC1NC([S])CCS1: NC1NC([S-])CCS1 | 239.3
[CH2]C(=O)C(N)C(=O)OCCO: [CH2-]C(=O)C(N)C(=O)OCCO | 252.4
CC(=O)C(N)C(=O)OCC[O]: CC(=O)C(N)C(=O)OCC[O-] | 256.6
NCC([O])CO[N+](=O)[O-]: NCC([O-])CO[N+](=O)[O-] | 263.8
O=Cc1ccc2ccc([S])cc2n1: O=Cc1ccc2ccc([S-])cc2n1 | 281.1
[C]#CC1CCCC(C(C)C)N1: [C-]#CC1CCCC(C(C)C)N1 | 295.1